# Conformers (calculated, gas phase, atoms numbered as in the SMILES, hydrogens last, ±0.004 eV)

## CC#C/C(O)=C/C(=O)CCO

conformer: shape, relative energy (eV)
- 1: C3-C4-O5-H15 -180°; C4-C6-C7-O8 0°; C6-C7-C9-C10 -174°; C7-C9-C10-O11 -65°; C9-C10-O11-H21 66°; hydrogen bond O5-H···O8 1.67 Å; hydrogen bond O11-H···O8 2.15 Å, 0.000
- 2: C3-C4-O5-H15 180°; C4-C6-C7-O8 0°; C6-C7-C9-C10 -171°; C7-C9-C10-O11 -65°; C9-C10-O11-H21 65°; hydrogen bond O5-H···O8 1.67 Å; hydrogen bond O11-H···O8 2.13 Å, 0.001
- 3: C3-C4-O5-H15 180°; C4-C6-C7-O8 0°; C6-C7-C9-C10 -180°; C7-C9-C10-O11 -180°; C9-C10-O11-H21 -180°; hydrogen bond O5-H···O8 1.66 Å, 0.111
- 4: C3-C4-O5-H15 180°; C4-C6-C7-O8 0°; C6-C7-C9-C10 -134°; C7-C9-C10-O11 69°; C9-C10-O11-H21 -166°; hydrogen bond O5-H···O8 1.64 Å, 0.113

## CC#C/C(O)=C\C(=O)CCO

- 1: C3-C4-O5-H15 0°; C4-C6-C7-O8 -1°; C6-C7-C9-C10 -177°; C7-C9-C10-O11 -63°; C9-C10-O11-H21 65°; hydrogen bond O11-H···O8 2.13 Å, 0.000
- 2: C3-C4-O5-H15 0°; C4-C6-C7-O8 -1°; C6-C7-C9-C10 176°; C7-C9-C10-O11 63°; C9-C10-O11-H21 -64°; hydrogen bond O11-H···O8 2.11 Å, 0.000
- 3: C3-C4-O5-H15 0°; C4-C6-C7-O8 177°; C6-C7-C9-C10 -176°; C7-C9-C10-O11 -64°; C9-C10-O11-H21 66°; hydrogen bond O11-H···O8 2.13 Å, 0.010
- 4: C3-C4-O5-H15 1°; C4-C6-C7-O8 0°; C6-C7-C9-C10 179°; C7-C9-C10-O11 180°; C9-C10-O11-H21 -180°, 0.133

## CC#C/C(O)=C\C(=O)CCc1ccccc1

- 1: C3-C4-O5-H20 0°; C4-C6-C7-O8 177°; C6-C7-C9-C10 -78°; C7-C9-C10-C11 170°; C9-C10-C11-C12 51°, 0.000
- 2: C3-C4-O5-H20 0°; C4-C6-C7-O8 1°; C6-C7-C9-C10 -178°; C7-C9-C10-C11 179°; C9-C10-C11-C12 -85°, 0.017
- 3: C3-C4-O5-H20 1°; C4-C6-C7-O8 -2°; C6-C7-C9-C10 180°; C7-C9-C10-C11 178°; C9-C10-C11-C12 -90°, 0.018
- 4: C3-C4-O5-H20 0°; C4-C6-C7-O8 6°; C6-C7-C9-C10 114°; C7-C9-C10-C11 -62°; C9-C10-C11-C12 93°, 0.030
- 5: C3-C4-O5-H20 0°; C4-C6-C7-O8 0°; C6-C7-C9-C10 -105°; C7-C9-C10-C11 62°; C9-C10-C11-C12 82°, 0.033